Calculated conformers of O=COCCBr (gas phase, atoms numbered as in the SMILES, hydrogens last, from a machine-learned potential, ±0.4 kJ/mol)

conformer: shape | ΔE (kJ/mol)
1: O1-C2-O3-C4 1°; C2-O3-C4-C5 -81°; O3-C4-C5-Br6 -175° | 0.00
2: O1-C2-O3-C4 0°; C2-O3-C4-C5 -78°; O3-C4-C5-Br6 -62° | 1.37
3: O1-C2-O3-C4 0°; C2-O3-C4-C5 -179°; O3-C4-C5-Br6 -180° | 1.78
4: O1-C2-O3-C4 -1°; C2-O3-C4-C5 -176°; O3-C4-C5-Br6 68° | 2.50
5: O1-C2-O3-C4 -177°; C2-O3-C4-C5 102°; O3-C4-C5-Br6 -69° | 18.83